Isomers (computed, gas phase, 298.15 K, ±0.011 eV):

C11H13N3O4S3:

isomer: ΔH relative to the lowest isomer listed (eV)
C#C[C@@H](C(=O)O[C@@]1(S(C)(=O)=O)CCCCS1)c1nnns1: 0.051
C#C[C@@H](C(=O)O[C@]1(S(C)(=O)=O)CCCCS1)c1nnns1: 0.000

C7H7F3N2:

C=C[C@@H](N/C=C/C#N)C(F)(F)F: 0.085
C=C[C@@H](N/C=C\C#N)C(F)(F)F: 0.000

C9H17N3O2S:

CO[C@@]12NC[C@@H](/C=N\O)CC[C@H]1CNS2: 0.143
CO[C@@]12NC[C@@H](/C=N/O)CC[C@H]1CNS2: 0.131
CO[C@@]12NC[C@@H](/C=N\O)CC[C@@H]1CNS2: 0.036
CO[C@@]12NC[C@H](/C=N/O)CC[C@@H]1CNS2: 0.000

C11H13NO3S:

O=[N+]([O-])/C=C\CSc1cccc(CCO)c1: 0.003
O=[N+]([O-])/C=C/CSc1cccc(CCO)c1: 0.000

C6H9NOS:

C=C/C=C(/N)C(=O)SC: 0.206
C=C/C=C(\N)C(=O)SC: 0.000

C10H10N2OS:

CSC/C(=N/O)c1ccc(C#N)cc1: 0.081
CSC/C(=N\O)c1ccc(C#N)cc1: 0.000

C17H25N3O3S:

CN[C@@H](/C=C/c1cccc(NO)c1)SC1(/C(O)=N\O)CCCCC1: 0.377
CN[C@@H](/C=C/c1cccc(NO)c1)SC1(/C(O)=N/O)CCCCC1: 0.115
CN[C@@H](/C=C\c1cccc(NO)c1)SC1(/C(O)=N\O)CCCCC1: 0.089
CN[C@@H](/C=C\c1cccc(NO)c1)SC1(/C(O)=N/O)CCCCC1: 0.000

C12H13NO:

N#CC[C@@H]1CC[C@@H]1Oc1ccccc1: 0.025
N#CC[C@@H]1CC[C@H]1Oc1ccccc1: 0.000